Enthalpies of isomers (computed, gas phase, 298.15 K)

C8H15FS (±0.2 kcal/mol):

| isomer | enthalpy above the lowest of these (kcal/mol) |
| --- | --- |
| CS[C@@]1(C)CCC[C@@H](F)C1 | 2.3 |
| CS[C@@]1(C)CCC[C@H](F)C1 | 0.0 |

C20H29NO (±0.3 kcal/mol):

| isomer | enthalpy above the lowest of these (kcal/mol) |
| --- | --- |
| c1cc2c(cc1CCC[C@@H]1CCCC[C@H]3NC[C@H]13)OCCC2 | 4.5 |
| c1cc2c(cc1CCC[C@@H]1CCCC[C@@H]3NC[C@@H]13)OCCC2 | 2.2 |
| c1cc2c(cc1CCC[C@@H]1CCCC[C@@H]3NC[C@H]13)OCCC2 | 1.2 |
| c1cc2c(cc1CCC[C@@H]1CCCC[C@H]3NC[C@@H]13)OCCC2 | 0.0 |

C16H30N2O2 (±0.3 kcal/mol):

| isomer | enthalpy above the lowest of these (kcal/mol) |
| --- | --- |
| CCOC1([C@@H](CC)CC(=O)N[C@H]2CCCNC2)CCC1 | 0.1 |
| CCOC1([C@@H](CC)CC(=O)N[C@@H]2CCCNC2)CCC1 | 0.0 |

C11H9ClN2O2 (±0.7 kcal/mol):

| isomer | enthalpy above the lowest of these (kcal/mol) |
| --- | --- |
| N#Cc1ccc(CC(=O)O/N=C/CCl)cc1 | 41.3 |
| CC(=O)c1nc2c(C(C)=O)c[nH]c2cc1Cl | 0.0 |

C6H8O2S (±0.19 kcal/mol):

| isomer | enthalpy above the lowest of these (kcal/mol) |
| --- | --- |
| CC(=O)O/C=C/C=C/S | 0.4 |
| CC(=O)O/C=C/C=C\S | 0.3 |
| CC(=O)O/C=C\C=C\S | 0.0 |
| CC(=O)O/C=C\C=C/S | 0.0 |

C5H8FNOS (±0.4 kcal/mol):

| isomer | enthalpy above the lowest of these (kcal/mol) |
| --- | --- |
| CS[C@@H]1CC(=O)N(F)C1 | 43.8 |
| O=C1C[C@@H](S)CCN1F | 38.4 |
| CSN1C[C@@H](F)CC1=O | 0.0 |